**Geometry of O=C(NCCc1ccccc1)c1cccc(S)c1, C15H15NOS (calculated, gas phase, Å, at the energy minimum)**

Rotational constants (GHz): 0.670, 0.188, 0.171

33
O=C(NCCc1ccccc1)c1cccc(S)c1
C 0.1749 -2.5996 -0.3540
C -3.3437 0.4961 -2.2117
C 1.8976 0.5175 0.9006
C -1.2762 -2.4725 0.1218
H -1.2673 -2.2023 1.1772
C -2.0345 -1.4475 -0.6728
C 2.3630 1.1409 -0.2558
H -1.7535 -3.4497 0.0321
C 1.9666 1.1786 2.1241
C -2.1296 -0.1293 -0.2262
H 2.3557 0.6250 -1.2055
N 0.8980 -1.3447 -0.2882
C -2.6052 -1.7768 -1.9034
C 2.8848 2.4271 -0.1800
H -2.8454 1.8526 -0.6241
H -1.6974 0.1384 0.7301
H 2.1144 2.3944 4.4933
C 2.4841 2.4677 2.1965
H 0.2028 -2.9430 -1.3876
C 1.3175 -0.8642 0.9123
H 0.7307 -0.6764 -1.0193
S 2.5877 3.3668 3.7085
H -3.7002 -1.0899 -3.6144
C -2.7782 0.8371 -0.9885
C -3.2564 -0.8155 -2.6676
H 0.7035 -3.3189 0.2669
H 3.2563 2.9119 -1.0715
H -2.5458 -2.7974 -2.2611
H 1.6138 0.6599 3.0046
H -3.8527 1.2440 -2.8027
O 1.2364 -1.5162 1.9418
H 3.3541 4.0927 1.0884
C 2.9444 3.0931 1.0361